Deprotonation enthalpies, computed (gas phase, 298.15 K, from a machine-learned potential, ±0.5 kcal/mol)

N#CCc1cc(C(F)F)on1:

ion formed,atom,deprotonation enthalpy (kcal/mol)
N#C[CH-]c1cc(C(F)F)on1,C,340.8

ON=CC1NCCN1:

ion formed,atom,deprotonation enthalpy (kcal/mol)
[O-]N=CC1NCCN1,O,357.0

CN=C([SiH3])CC#N:

ion formed,atom,deprotonation enthalpy (kcal/mol)
CN=C([SiH3])[CH-]C#N,C,341.5

O=C(CS)c1cccc(S)c1:

ion formed,atom,deprotonation enthalpy (kcal/mol)
O=C(CS)c1cccc([S-])c1,S,329.4
O=C(C[S-])c1cccc(S)c1,S,339.2
O=C([CH-]S)c1cccc(S)c1,C,345.6

COP(=O)(CC(=O)NCc1ccccc1)OC:

ion formed,atom,deprotonation enthalpy (kcal/mol)
COP(=O)(CC(=O)[N-]Cc1ccccc1)OC,N,347.9
COP(=O)([CH-]C(=O)NCc1ccccc1)OC,C,348.5

N#CCC(=O)CC(N)=O:

ion formed,atom,deprotonation enthalpy (kcal/mol)
N#CCC(=O)[CH-]C(N)=O,C,328.3
N#C[CH-]C(=O)CC(N)=O,C,328.9
N#CCC(=O)CC([NH-])=O,N,342.7